Computed positions (Å), a relaxed molecule. Atoms in the order of the SMILES, hydrogens last

CC(=O)Nc1ccc(-c2ccc(C)cc2)s1:

atom,x (Å),y (Å),z (Å)
C1,-5.84,0.95,0.97
C2,-4.36,0.72,0.92
O3,-3.71,0.30,1.86
N4,-3.77,0.97,-0.29
C5,-2.43,0.77,-0.59
C6,-1.85,1.01,-1.81
C7,-0.47,0.69,-1.82
C8,-0.02,0.21,-0.62
C9,1.33,-0.21,-0.26
C10,2.44,0.30,-0.94
C11,3.73,-0.11,-0.62
C12,3.96,-1.03,0.41
C13,5.35,-1.43,0.79
C14,2.85,-1.53,1.09
C15,1.56,-1.14,0.76
S16,-1.30,0.16,0.55
H17,-6.35,0.00,0.81
H18,-6.10,1.30,1.97
H19,-6.19,1.67,0.23
H20,-4.35,1.32,-1.04
H21,-2.40,1.39,-2.66
H22,0.16,0.78,-2.69
H23,2.30,1.04,-1.72
H24,4.57,0.30,-1.16
H25,5.70,-0.86,1.65
H26,6.05,-1.26,-0.03
H27,5.40,-2.49,1.06
H28,3.00,-2.25,1.89
H29,0.72,-1.56,1.30

Bonds of each atom but hydrogen, with their lengths:
C1: C2 1.50, H17 1.09, H18 1.09, H19 1.09
C2: C1 1.50, O3 1.22, N4 1.37
O3: C2 1.22
N4: C2 1.37, C5 1.39, H20 1.01
C5: N4 1.39, C6 1.37, S16 1.72
C6: C5 1.37, C7 1.42, H21 1.08
C7: C6 1.42, C8 1.37, H22 1.08
C8: C7 1.37, C9 1.46, S16 1.73
C9: C8 1.46, C10 1.40, C15 1.40
C10: C9 1.40, C11 1.39, H23 1.08
C11: C10 1.39, C12 1.40, H24 1.08
C12: C11 1.40, C13 1.50, C14 1.39
C13: C12 1.50, H25 1.09, H26 1.09, H27 1.09
C14: C12 1.39, C15 1.39, H28 1.09
C15: C9 1.40, C14 1.39, H29 1.08
S16: C5 1.72, C8 1.73

Angles: C1–C2–O3 124°, C1–C2–N4 115°, O3–C2–N4 121°, C2–N4–C5 126°, N4–C5–C6 125°, N4–C5–S16 123°, C6–C5–S16 112°, C5–C6–C7 112°, C6–C7–C8 113°, C7–C8–C9 128°, C7–C8–S16 111°, C9–C8–S16 121°, C8–C9–C10 121°, C8–C9–C15 122°, C10–C9–C15 118°, C9–C10–C11 121°, C10–C11–C12 121°, C11–C12–C13 121°, C11–C12–C14 118°, C13–C12–C14 121°, C12–C14–C15 122°, C9–C15–C14 121°, C5–S16–C8 92°